**Effects of one substituent (calculated, gas phase, 298.15 K, from a machine-learned potential, ±0.02 eV)**

Bond dissociation enthalpy

substituent: molecule, product, bond dissociation enthalpy (eV)
nitro: CC#CNC(=O)N[N+](=O)[O-], CC#CNC(=O)[N][N+](=O)[O-] + [H], 4.560
methoxy: CC#CNC(=O)NOC, CC#CNC(=O)[N]OC + [H], 3.728
propargyl: C#CCNC(=O)NC#CC, C#CC[N]C(=O)NC#CC + [H], 4.598
cyclobutyl: CC#CNC(=O)NC1CCC1, CC#CNC(=O)[N]C1CCC1 + [H], 4.540
4-pyridyl: CC#CNC(=O)Nc1ccncc1, CC#CNC(=O)[N]c1ccncc1 + [H], 4.349
H: CC#CNC(N)=O, CC#CNC([NH])=O + [H], 4.830

Deprotonation enthalpy

substituent: molecule, product, deprotonation enthalpy (eV)
H: CSCC(=O)SC, CS[CH-]C(=O)SC, 15.240
4-chlorophenyl: CSCC(=O)SCc1ccc(Cl)cc1, CS[CH-]C(=O)SCc1ccc(Cl)cc1, 14.941
carboxymethyl: CSCC(=O)SCCC(=O)O, CS[CH-]C(=O)SCCC(=O)O, 15.057
methoxymethyl: COCCSC(=O)CSC, COCCSC(=O)[CH-]SC, 15.123
cyclopropyl: CSCC(=O)SCC1CC1, CS[CH-]C(=O)SCC1CC1, 15.152
2-hydroxyethyl: CSCC(=O)SCCCO, CS[CH-]C(=O)SCCCO, 14.779
4-cyanophenyl: CSCC(=O)SCc1ccc(C#N)cc1, CS[CH-]C(=O)SCc1ccc(C#N)cc1, 14.775
methylsulfonyl: CSCC(=O)SCS(C)(=O)=O, CS[CH-]C(=O)SCS(C)(=O)=O, 14.550

Proton affinity

substituent: molecule, product, proton affinity (eV)
acetoxy: CC(=O)Oc1ccnc(S(C)(=O)=O)n1, CC(=O)Oc1ccnc(S(C)(=O)=O)[nH+]1, 9.271
benzyl: CS(=O)(=O)c1nccc(Cc2ccccc2)n1, CS(=O)(=O)c1nccc(Cc2ccccc2)[nH+]1, 9.524
bromo: CS(=O)(=O)c1nccc(Br)n1, CS(=O)(=O)c1nccc(Br)[nH+]1, 8.941
hydroxy: CS(=O)(=O)c1nccc(O)n1, CS(=O)(=O)c1nccc(O)[nH+]1, 8.921
carbamoyl: CS(=O)(=O)c1nccc(C(N)=O)n1, CS(=O)(=O)c1nccc(C(N)=O)[nH+]1, 8.936
ethynyl: C#Cc1ccnc(S(C)(=O)=O)n1, C#Cc1ccnc(S(C)(=O)=O)[nH+]1, 9.172
methylthio: CSc1ccnc(S(C)(=O)=O)n1, CSc1ccnc(S(C)(=O)=O)[nH+]1, 9.212
acetyl: CC(=O)c1ccnc(S(C)(=O)=O)n1, CC(=O)c1ccnc(S(C)(=O)=O)[nH+]1, 9.056
formyl: CS(=O)(=O)c1nccc(C=O)n1, CS(=O)(=O)c1nccc(C=O)[nH+]1, 8.907
nitro: CS(=O)(=O)c1nccc([N+](=O)[O-])n1, CS(=O)(=O)c1nccc([N+](=O)[O-])[nH+]1, 8.537
carboxy: CS(=O)(=O)c1nccc(C(=O)O)n1, CS(=O)(=O)c1nccc(C(=O)O)[nH+]1, 8.965
trifluoromethyl: CS(=O)(=O)c1nccc(C(F)(F)F)n1, CS(=O)(=O)c1nccc(C(F)(F)F)[nH+]1, 8.730
hydroxymethyl: CS(=O)(=O)c1nccc(CO)n1, CS(=O)(=O)c1nccc(CO)[nH+]1, 9.346
tert-butyl: CC(C)(C)c1ccnc(S(C)(=O)=O)n1, CC(C)(C)c1ccnc(S(C)(=O)=O)[nH+]1, 9.435
chloro: CS(=O)(=O)c1nccc(Cl)n1, CS(=O)(=O)c1nccc(Cl)[nH+]1, 8.889
cyano: CS(=O)(=O)c1nccc(C#N)n1, CS(=O)(=O)c1nccc(C#N)[nH+]1, 8.583
cyclopropyl: CS(=O)(=O)c1nccc(C2CC2)n1, CS(=O)(=O)c1nccc(C2CC2)[nH+]1, 9.351
phenyl: CS(=O)(=O)c1nccc(-c2ccccc2)n1, CS(=O)(=O)c1nccc(-c2ccccc2)[nH+]1, 9.449
amino: CS(=O)(=O)c1nccc(N)n1, CS(=O)(=O)c1nccc(N)[nH+]1, 9.336
vinyl: C=Cc1ccnc(S(C)(=O)=O)n1, C=Cc1ccnc(S(C)(=O)=O)[nH+]1, 9.271
methoxycarbonyl: COC(=O)c1ccnc(S(C)(=O)=O)n1, COC(=O)c1ccnc(S(C)(=O)=O)[nH+]1, 9.221
mercapto: CS(=O)(=O)c1nccc(S)n1, CS(=O)(=O)c1nccc(S)[nH+]1, 9.068
methoxy: COc1ccnc(S(C)(=O)=O)n1, COc1ccnc(S(C)(=O)=O)[nH+]1, 9.126
fluoro: CS(=O)(=O)c1nccc(F)n1, CS(=O)(=O)c1nccc(F)[nH+]1, 8.674
aminomethyl: CS(=O)(=O)c1nccc(CN)n1, CS(=O)(=O)c1nccc(CN)[nH+]1, 9.567
acetamido: CC(=O)Nc1ccnc(S(C)(=O)=O)n1, CC(=O)Nc1ccnc(S(C)(=O)=O)[nH+]1, 9.371
isopropyl: CC(C)c1ccnc(S(C)(=O)=O)n1, CC(C)c1ccnc(S(C)(=O)=O)[nH+]1, 9.375
methylsulfonyl: CS(=O)(=O)c1ccnc(S(C)(=O)=O)n1, CS(=O)(=O)c1ccnc(S(C)(=O)=O)[nH+]1, 8.823
ethyl: CCc1ccnc(S(C)(=O)=O)n1, CCc1ccnc(S(C)(=O)=O)[nH+]1, 9.366
dimethylamino: CN(C)c1ccnc(S(C)(=O)=O)n1, CN(C)c1ccnc(S(C)(=O)=O)[nH+]1, 9.625